Calculated bonds broken and formed (gas phase, 298.15 K, bond dissociation enthalpies in kcal/mol, ±0.5 kcal/mol)

CN(C)CSCC1CC1 + F → CN(C)CSCF + C1CC1
Broken: C-C in CN(C)CSCC1CC1 91.6, F-H in F 136.3
Formed: C-F in CN(C)CSCF 104.7, C-H in C1CC1 108.7
ΔH = 227.9 - 213.4 = 14.5 kcal/mol

CN(C)CSCC=O + CCl → C + CN(C)CSC(Cl)C=O
Broken: H-C in CN(C)CSCC=O 83.7, C-Cl in CCl 83.6
Formed: H-C in C 104.7, C-Cl in CN(C)CSC(Cl)C=O 66.2
ΔH = 167.3 - 170.9 = -3.6 kcal/mol

COC(=O)CSCBr + OO → OCSCBr + COC(=O)O
Broken: C-C in COC(=O)CSCBr 86.2, O-O in OO 50.1
Formed: C-O in OCSCBr 89.3, C-O in COC(=O)O 111.9
ΔH = 136.3 - 201.2 = -64.9 kcal/mol

COC(=O)CSCCN + O → NCCSCO + COC=O
Broken: C-C in COC(=O)CSCCN 84.6, O-H in O 118.6
Formed: C-O in NCCSCO 91.3, C-H in COC=O 99.4
ΔH = 203.2 - 190.7 = 12.5 kcal/mol